**Deprotonation enthalpies (computed, gas phase, 298.15 K, from a machine-learned potential, ±0.6 kcal/mol)**

N#CCCCCCC#N

ion formed	atom	deprotonation enthalpy (kcal/mol)
N#C[CH-]CCCCC#N	C	364.9

NCC(=O)SCc1ccc(N)cc1

ion formed	atom	deprotonation enthalpy (kcal/mol)
N[CH-]C(=O)SCc1ccc(N)cc1	C	357.1
[NH-]c1ccc(CSC(=O)CN)cc1	N	360.3
[NH-]CC(=O)SCc1ccc(N)cc1	N	379.8

CCC1CC(Cl)C(=O)O1

ion formed	atom	deprotonation enthalpy (kcal/mol)
CCC1C[C-](Cl)C(=O)O1	C	359.6

O=C(Cc1n[nH]c(B(O)O)n1)c1cccnc1

ion formed	atom	deprotonation enthalpy (kcal/mol)
O=C(Cc1n[n-]c(B(O)O)n1)c1cccnc1	N	332.4
O=C(Cc1n[nH]c(B([O-])O)n1)c1cccnc1	O	338.8
O=C([CH-]c1n[nH]c(B(O)O)n1)c1cccnc1	C	346.7

O=C(Nc1ccccc1)c1nccc2cn[nH]c12

ion formed	atom	deprotonation enthalpy (kcal/mol)
O=C(Nc1ccccc1)c1nccc2cn[n-]c12	N	343.3
O=C([N-]c1ccccc1)c1nccc2cn[nH]c12	N	345.0

CC(=O)Nc1ccc(-c2ccccc2)cn1

ion formed	atom	deprotonation enthalpy (kcal/mol)
CC(=O)[N-]c1ccc(-c2ccccc2)cn1	N	348.2
[CH2-]C(=O)Nc1ccc(-c2ccccc2)cn1	C	362.6

CC(=O)NCCCCC(F)(F)F

ion formed	atom	deprotonation enthalpy (kcal/mol)
CC(=O)[N-]CCCCC(F)(F)F	N	353.2
[CH2-]C(=O)NCCCCC(F)(F)F	C	369.8

CN(C)c1cc(C(=O)O)no1

ion formed	atom	deprotonation enthalpy (kcal/mol)
CN(C)c1cc(C(=O)[O-])no1	O	339.1